## Torsional energies of CO[C@@H](O)Cl, computed (gas phase, the rest relaxed at each angle, atoms numbered as in the SMILES, hydrogens last, ±0.4 kJ/mol)

C1-O2-C3-O4 angle (degrees): torsional energy (kJ/mol)
0: 24.5
30: 19.8
60: 8.4
90: 10.3
120: 13.7
150: 4.3
180: 0.4
210: 14.2
240: 24.1
270: 16.2
300: 5.7
330: 11.5